# Electron affinities of radicals (computed, isolated molecules, 298.15 K, from a machine-learned potential, ±0.5 kcal/mol)

| radical | anion | electron affinity (kcal/mol) |
| --- | --- | --- |
| COC(=O)[CH]C(=C=O)P(C)C | COC(=O)[CH-]C(=C=O)P(C)C | 34.5 |
| [CH2]C(=O)OC1CCCC1C(C)(C)C | [CH2-]C(=O)OC1CCCC1C(C)(C)C | 42.0 |
| [CH2]C(=O)Oc1ccccc1Cl | [CH2-]C(=O)Oc1ccccc1Cl | 53.4 |
| COc1ccc([CH]C(=O)C(O)Cl)cc1 | COc1ccc([CH-]C(=O)C(O)Cl)cc1 | 59.7 |
| COc1ccc(CC(=O)[C](O)Cl)cc1 | COc1ccc(CC(=O)[C-](O)Cl)cc1 | 42.0 |
| [O]C(=O)C(O)(O)CC(F)F | O=C([O-])C(O)(O)CC(F)F | 103.6 |
| [NH]C=CC=O | [NH-]C=CC=O | 59.0 |